# Interaction energies (computed, isolated molecules, molecules kept rigid in the shapes that they have in contact, zero with the same shapes far apart, ±0.4 kJ/mol)

## COC(=N)CCl and CCO, N···H

| distance (Å) | interaction energy (kJ/mol) |
| --- | --- |
| 1.55 | -12 |
| 1.75 | -29 |
| 1.95 | -32 |
| 2.15 | -30 |
| 2.35 | -26 |
| 2.65 | -20 |
| 2.95 | -15 |
| 3.45 | -9 |
| 3.95 | -5 |
| 4.95 | -2 |
| 5.95 | -1 |
| 7.95 | 0 |

## C#COC(C)=O and C1CCOC1, C···O

| distance (Å) | interaction energy (kJ/mol) |
| --- | --- |
| 2.42 | -15 |
| 2.62 | -29 |
| 2.82 | -32 |
| 3.02 | -30 |
| 3.22 | -27 |
| 3.52 | -21 |
| 3.82 | -16 |
| 4.32 | -10 |
| 4.82 | -6 |
| 5.82 | -3 |
| 6.82 | -1 |
| 8.82 | -1 |

## C/N=C/[C@@H]1CO1 and Fc1ccccc1, C···C

| distance (Å) | interaction energy (kJ/mol) |
| --- | --- |
| 2.93 | -8 |
| 3.13 | -15 |
| 3.33 | -17 |
| 3.53 | -16 |
| 3.73 | -14 |
| 4.03 | -11 |
| 4.33 | -8 |
| 4.83 | -5 |
| 5.33 | -3 |
| 6.33 | -1 |
| 7.33 | -1 |
| 9.33 | 0 |

## CC[C@@H]1C=CC1 and ClC(Cl)Cl, C···Cl

| distance (Å) | interaction energy (kJ/mol) |
| --- | --- |
| 3.47 | -8 |
| 3.67 | -16 |
| 3.87 | -18 |
| 4.07 | -17 |
| 4.27 | -15 |
| 4.57 | -11 |
| 4.87 | -8 |
| 5.37 | -5 |
| 5.87 | -3 |
| 6.87 | -1 |
| 7.87 | -1 |
| 9.87 | 0 |

## CP(C)CN and c1ccoc1, C···C

| distance (Å) | interaction energy (kJ/mol) |
| --- | --- |
| 3.30 | -8 |
| 3.50 | -14 |
| 3.70 | -16 |
| 3.90 | -15 |
| 4.10 | -13 |
| 4.40 | -10 |
| 4.70 | -8 |
| 5.20 | -5 |
| 5.70 | -3 |
| 6.70 | -1 |
| 7.70 | -1 |
| 9.70 | 0 |

## CCC(=O)OC and Oc1ccccc1, O···H

| distance (Å) | interaction energy (kJ/mol) |
| --- | --- |
| 1.45 | -15 |
| 1.65 | -34 |
| 1.85 | -38 |
| 2.05 | -36 |
| 2.25 | -32 |
| 2.55 | -24 |
| 2.85 | -18 |
| 3.35 | -11 |
| 3.85 | -7 |
| 4.85 | -3 |
| 5.85 | -2 |
| 7.85 | -1 |